Vibrations of CC(=O)/C=C/Cc1ccc(C(F)(F)F)cc1, C12H11F3O (calculated, gas phase, harmonic)

Harmonic vibrations (cm^-1): 3, 19, 28, 39, 91, 140, 144, 161, 185, 208, 244, 295, 349, 369, 404, 417, 422, 495, 533, 540, 570, 585, 605, 641, 646, 748, 764, 805, 817, 846, 856, 881, 940, 976, 993, 1008, 1012, 1038, 1048, 1090, 1101, 1128, 1178, 1187, 1206, 1208, 1227, 1278, 1292, 1326, 1337, 1345, 1356, 1361, 1398, 1448, 1479, 1484, 1488, 1559, 1631, 1668, 1693, 1739, 3042, 3049, 3090, 3121, 3158, 3167, 3170, 3180, 3182, 3205, 3216
Zero-point energy: 536 kJ/mol
Entropy at 298.15 K (vibrations below 60 cm^-1 counted as 60): 520.3 J/(mol K)
Rotational constants (GHz): 1.268, 0.181, 0.173